Calculated reaction energies (gas phase, 298.15 K, ±0.8 kcal/mol):

reaction                                                                                      heat of reaction (kcal/mol)  ΔG (kcal/mol)
CC(=O)c1ccc(C2CC2)o1 + hydroxylamine, NO ⇌ CC(=NO)c1ccc(C2CC2)o1 + water, O                   -11.2                        -8.7
CC(=O)c1ccc(C2CC2)o1 + hydrogen cyanide, C#N ⇌ CC(O)(C#N)c1ccc(C2CC2)o1                       -5.3                         6.3
COC(=O)c1cccc(C=CCF)c1 + hydrogen bromide, Br ⇌ COC(=O)c1cccc(C(Br)CCF)c1                     -15.5                        -4.2
COC(=O)c1cccc(C=CCF)c1 + hydrogen chloride, Cl ⇌ COC(=O)c1cccc(C(Cl)CCF)c1                    -13.3                        -2.1
CS(=O)(=O)N1CCOC(C#N)C1 + chlorine, ClCl ⇌ CS(=O)(=O)N1CC(C#N)OCC1Cl + hydrogen chloride, Cl  -31.3                        -30.4
CS(=O)(=O)N1CCOC(C#N)C1 + methane, C ⇌ hydrogen cyanide, C#N + CC1CN(S(C)(=O)=O)CCO1          1.5                          1.2
C#Cc1cccc(C(=O)NCBr)c1 + water, O ⇌ C#Cc1cccc(C(=O)O)c1 + NCBr                                0.8                          -0.9
C#Cc1cccc(C(=O)NCBr)c1 + hydrogen, [H][H] ⇌ C=Cc1cccc(C(=O)NCBr)c1                            -41.3                        -32.6
O=CC(CO)NC(=O)c1ccccc1 + hydrogen peroxide, OO ⇌ O=C(NC(CO)C(=O)O)c1ccccc1 + water, O         -90.0                        -87.6
O=CC(CO)NC(=O)c1ccccc1 + methylamine, CN ⇌ CN=CC(CO)NC(=O)c1ccccc1 + water, O                 -5.7                         -4.4
C=CCC(=CCF)C1CC1 + 1,3-butadiene, C=CC=C ⇌ FCC=C(CC1CC=CCC1)C1CC1                             -40.1                        -24.8
C=CCC(=CCF)C1CC1 + hydrogen, [H][H] ⇌ C=CCC(=CCF)C(C)C                                        -36.3                        -28.0
C=CCC=CCC(F)(F)F + water, O ⇌ OCCCC=CCC(F)(F)F                                                -9.2                         2.6
C=CCC=CCC(F)(F)F + hydrogen chloride, Cl ⇌ C=CCCC(Cl)CC(F)(F)F                                -14.0                        -2.6
O=S(=O)(Cc1ccccc1)NCF + methane, C ⇌ CS(=O)(=O)NCF + toluene, Cc1ccccc1                       4.4                          1.0
O=S(=O)(Cc1ccccc1)NCF + chlorine, ClCl ⇌ O=S(=O)(Cc1ccc(Cl)cc1)NCF + hydrogen chloride, Cl    -29.1                        -28.5